**Isomers (computed, gas phase, 298.15 K)**

**C9H12FN3O (±0.6 kcal/mol)**

{"isomer": "CC(C)(C)O/N=C/c1cnnc(F)c1", "enthalpy_above_the_lowest_of_these_kcal_per_mol": 35.6}
{"isomer": "C[C@@](CF)(C/C=N/O)c1cncnc1", "enthalpy_above_the_lowest_of_these_kcal_per_mol": 20.8}
{"isomer": "O[C@@H](c1cccnn1)[C@@H]1CN[C@@H](F)C1", "enthalpy_above_the_lowest_of_these_kcal_per_mol": 0.0}

**C5H11NO5 (±0.5 kcal/mol)**

{"isomer": "COCCOCOC[N+](=O)[O-]", "enthalpy_above_the_lowest_of_these_kcal_per_mol": 9.0}
{"isomer": "O=[N+]([O-])COCOCCCO", "enthalpy_above_the_lowest_of_these_kcal_per_mol": 0.0}

**C7H10N2O3 (±0.2 kcal/mol)**

{"isomer": "CO[C@@H]1N[C@H](O)Cc2nocc21", "enthalpy_above_the_lowest_of_these_kcal_per_mol": 0.7}
{"isomer": "CO[C@@H]1N[C@@H](O)Cc2nocc21", "enthalpy_above_the_lowest_of_these_kcal_per_mol": 0.0}

**C13H16O2 (±0.2 kcal/mol)**

{"isomer": "O=C1CC[C@@H](c2ccccc2)C[C@@H]1CO", "enthalpy_above_the_lowest_of_these_kcal_per_mol": 3.7}
{"isomer": "O=C1CC[C@@H](c2ccccc2)C[C@H]1CO", "enthalpy_above_the_lowest_of_these_kcal_per_mol": 0.0}

**C4H7NO2 (±0.17 kcal/mol)**

{"isomer": "C[C@@H]1C[C@@H]1[N+](=O)[O-]", "enthalpy_above_the_lowest_of_these_kcal_per_mol": 1.7}
{"isomer": "C[C@@H]1C[C@H]1[N+](=O)[O-]", "enthalpy_above_the_lowest_of_these_kcal_per_mol": 0.0}

**C11H10N2O2 (±0.2 kcal/mol)**

{"isomer": "C/C(=C\\CC#N)c1ccc([N+](=O)[O-])cc1", "enthalpy_above_the_lowest_of_these_kcal_per_mol": 0.8}
{"isomer": "C/C(=C/CC#N)c1ccc([N+](=O)[O-])cc1", "enthalpy_above_the_lowest_of_these_kcal_per_mol": 0.0}